Geometry and vibrations of N#Cc1ccc([C@@H]2C(=O)NC(=O)[C@@H]2Cl)cc1, C11H7ClN2O2 (calculated, gas phase, Å, at the energy minimum)

23
N#Cc1ccc([C@@H]2C(=O)NC(=O)[C@@H]2Cl)cc1
C -0.544 -0.424 -1.601
C -1.380 -2.556 -0.876
H 1.241 1.391 -1.046
H -0.448 0.330 -2.371
C -1.265 -1.579 -1.865
C 0.058 -0.226 -0.359
C -0.061 -1.209 0.622
C 0.785 1.062 -0.106
O 0.856 4.232 1.535
C 1.952 0.999 0.878
C -0.774 -2.370 0.368
H -0.515 2.839 -0.376
O 2.719 0.093 1.060
H 0.413 -1.076 1.583
N 2.015 2.239 1.495
C 0.961 3.084 1.202
C -2.117 -3.757 -1.142
N -2.712 -4.727 -1.358
H -1.730 -1.731 -2.828
Cl -1.317 1.765 1.546
H 2.770 2.502 2.108
H -0.864 -3.135 1.125
C -0.042 2.253 0.405

Harmonic vibrations (cm^-1): 32, 40, 52, 111, 125, 138, 169, 201, 240, 268, 301, 406, 406, 438, 500, 542, 550, 556, 594, 642, 652, 656, 691, 709, 743, 765, 792, 845, 851, 891, 907, 954, 974, 988, 1042, 1049, 1134, 1188, 1202, 1217, 1223, 1231, 1236, 1296, 1313, 1333, 1352, 1371, 1378, 1446, 1552, 1614, 1663, 1816, 1857, 2282, 3028, 3150, 3178, 3204, 3212, 3218, 3623
Zero-point energy: 425.5 kJ/mol
Entropy at 298.15 K (vibrations below 60 cm^-1 counted as 60): 486.8 J/(mol K)
Rotational constants (GHz): 1.159, 0.261, 0.241